Conformers of C[C@@H](C(F)(F)F)C(C)(C)[C@@H](O)c1ncccn1 (calculated, gas phase, atoms numbered as in the SMILES, hydrogens last, machine-learned potential, ±0.4 kJ/mol)

conformer,shape,ΔE (kJ/mol)
1,C1-C2-C3-F4 75°; C1-C2-C7-C8 -43°; C2-C7-C10-O11 57°; C7-C10-O11-H29 102°; C7-C10-C12-N13 82°; hydrogen bond O11-H···N17 2.02 Å,0.00
2,C1-C2-C3-F4 174°; C1-C2-C7-C8 43°; C2-C7-C10-O11 172°; C7-C10-O11-H29 108°; C7-C10-C12-N13 77°; hydrogen bond O11-H···N17 1.98 Å,2.08
3,C1-C2-C3-F4 -64°; C1-C2-C7-C8 42°; C2-C7-C10-O11 59°; C7-C10-O11-H29 101°; C7-C10-C12-N13 83°; hydrogen bond O11-H···N17 2.02 Å,7.99